Enthalpies of isomers of C10H12OS, calculated (gas phase, 298.15 K, ±0.2 kcal/mol)

isomer: enthalpy above the lowest of these (kcal/mol)
COc1cccc(/C=C/SC)c1: 0.2
COc1cccc(/C=C\SC)c1: 0.0